## Conformers (calculated, isolated molecules, atoms numbered as in the SMILES, hydrogens last, machine-learned potential, ±0.1 kcal/mol)

### C=C[C@@H](O/C=C\CC#N)[S@@](C)=O

conformer  shape                                                                                        ΔE (kcal/mol)
1          C1-C2-C3-O4 1°; C2-C3-O4-C5 -163°; C3-O4-C5-C6 -171°; C5-C6-C7-C8 65°; C2-C3-S10-C11 -57°    0.00
2          C1-C2-C3-O4 4°; C2-C3-O4-C5 -160°; C3-O4-C5-C6 -173°; C5-C6-C7-C8 -119°; C2-C3-S10-C11 -58°  1.27
3          C1-C2-C3-O4 130°; C2-C3-O4-C5 -157°; C3-O4-C5-C6 170°; C5-C6-C7-C8 -126°; C2-C3-S10-C11 69°  1.84

### C=C[C@@H](O/C=C\CC#N)[S@](C)=O

conformer  shape                                                                                         ΔE (kcal/mol)
1          C1-C2-C3-O4 156°; C2-C3-O4-C5 -165°; C3-O4-C5-C6 -177°; C5-C6-C7-C8 63°; C2-C3-S10-C11 -66°   0.00
2          C1-C2-C3-O4 158°; C2-C3-O4-C5 -160°; C3-O4-C5-C6 173°; C5-C6-C7-C8 -123°; C2-C3-S10-C11 -66°  1.12
3          C1-C2-C3-O4 12°; C2-C3-O4-C5 64°; C3-O4-C5-C6 170°; C5-C6-C7-C8 -68°; C2-C3-S10-C11 166°      1.46

### C=C[C@@H](O/C=C/CC#N)c1ccco1

conformer  shape                                                                                         ΔE (kcal/mol)
1          C1-C2-C3-O4 125°; C2-C3-O4-C5 -169°; C3-O4-C5-C6 0°; C5-C6-C7-C8 120°; C2-C3-C10-C11 -74°     0.00
2          C1-C2-C3-O4 122°; C2-C3-O4-C5 -167°; C3-O4-C5-C6 0°; C5-C6-C7-C8 -120°; C2-C3-C10-C11 112°    0.26
3          C1-C2-C3-O4 -135°; C2-C3-O4-C5 -164°; C3-O4-C5-C6 -1°; C5-C6-C7-C8 -119°; C2-C3-C10-C11 107°  0.29
4          C1-C2-C3-O4 117°; C2-C3-O4-C5 -68°; C3-O4-C5-C6 179°; C5-C6-C7-C8 0°; C2-C3-C10-C11 131°      0.32
5          C1-C2-C3-O4 -5°; C2-C3-O4-C5 -81°; C3-O4-C5-C6 8°; C5-C6-C7-C8 -118°; C2-C3-C10-C11 129°      0.88

### C=C[C@@H](O/C=C\CC#N)c1ccco1

conformer  shape                                                                                        ΔE (kcal/mol)
1          C1-C2-C3-O4 -10°; C2-C3-O4-C5 177°; C3-O4-C5-C6 -153°; C5-C6-C7-C8 57°; C2-C3-C10-C11 -51°   0.00
2          C1-C2-C3-O4 120°; C2-C3-O4-C5 -69°; C3-O4-C5-C6 -167°; C5-C6-C7-C8 127°; C2-C3-C10-C11 130°  0.03
3          C1-C2-C3-O4 121°; C2-C3-O4-C5 -66°; C3-O4-C5-C6 170°; C5-C6-C7-C8 -128°; C2-C3-C10-C11 128°  0.04
4          C1-C2-C3-O4 119°; C2-C3-O4-C5 -69°; C3-O4-C5-C6 180°; C5-C6-C7-C8 122°; C2-C3-C10-C11 128°   0.07

### C=C[C@@H](O/C=C/CC(=O)O)C(=O)O

conformer  shape                                                                                                                     ΔE (kcal/mol)
1          C1-C2-C3-O4 -1°; C2-C3-O4-C5 -167°; C3-O4-C5-C6 -1°; C5-C6-C7-C8 -126°; C6-C7-C8-O9 -12°                                  0.00
2          C1-C2-C3-O4 133°; C2-C3-O4-C5 -176°; C3-O4-C5-C6 2°; C5-C6-C7-C8 116°; C6-C7-C8-O9 -1°                                    0.06
3          C1-C2-C3-O4 -118°; C2-C3-O4-C5 -167°; C3-O4-C5-C6 0°; C5-C6-C7-C8 -124°; C6-C7-C8-O9 -11°                                 1.14
4          C1-C2-C3-O4 -2°; C2-C3-O4-C5 -174°; C3-O4-C5-C6 7°; C5-C6-C7-C8 106°; C6-C7-C8-O9 155°; hydrogen bond O10-H···O12 2.29 Å  1.43
5          C1-C2-C3-O4 0°; C2-C3-O4-C5 -80°; C3-O4-C5-C6 177°; C5-C6-C7-C8 112°; C6-C7-C8-O9 -114°                                   1.58

### C=C[C@@H](O/C=C\CC(=O)O)C(=O)O

conformer  shape                                                                                       ΔE (kcal/mol)
1          C1-C2-C3-O4 -136°; C2-C3-O4-C5 -160°; C3-O4-C5-C6 -166°; C5-C6-C7-C8 93°; C6-C7-C8-O9 109°  0.00
2          C1-C2-C3-O4 130°; C2-C3-O4-C5 -173°; C3-O4-C5-C6 162°; C5-C6-C7-C8 -145°; C6-C7-C8-O9 -10°  1.67
3          C1-C2-C3-O4 128°; C2-C3-O4-C5 -71°; C3-O4-C5-C6 -173°; C5-C6-C7-C8 149°; C6-C7-C8-O9 8°     1.97
4          C1-C2-C3-O4 0°; C2-C3-O4-C5 -160°; C3-O4-C5-C6 166°; C5-C6-C7-C8 -44°; C6-C7-C8-O9 133°     2.12
5          C1-C2-C3-O4 131°; C2-C3-O4-C5 -69°; C3-O4-C5-C6 137°; C5-C6-C7-C8 -97°; C6-C7-C8-O9 98°     2.42